Calculated positions (nm) and forces (kJ/mol/nm, ±9), distorted molecules. Atoms in the order of the SMILES, hydrogens last

C/C(=C\C(=O)O)c1ccc(C)cc1

Energy above the relaxed shape: 180.9 kJ/mol

{"atoms": ["C", "C", "C", "C", "O", "O", "C", "C", "C", "C", "C", "C", "C", "H", "H", "H", "H", "H", "H", "H", "H", "H", "H", "H", "H"],
 "positions": [[-0.2588, -0.0716, -0.0315], [-0.1565, 0.0232, 0.0221], [-0.1744, 0.1285, 0.088], [-0.3121, 0.1787, 0.1239], [-0.4117, 0.1329, 0.0947], [-0.3017, 0.2978, 0.2006], [-0.0112, -0.0118, 0.0008], [0.024, -0.0808, -0.1203], [0.1519, -0.1172, -0.1547], [0.2621, -0.0807, -0.0697], [0.3945, -0.112, -0.092], [0.2267, -0.0001, 0.0513], [0.0949, 0.0229, 0.0867], [-0.3518, -0.0508, 0.0176], [-0.2726, -0.0627, -0.1356], [-0.2172, -0.1706, -0.0058], [-0.1014, 0.1962, 0.1212], [-0.4008, 0.3216, 0.2186], [-0.0478, -0.1151, -0.1883], [0.184, -0.176, -0.2317], [0.436, -0.036, -0.1695], [0.4651, -0.1094, -0.002], [0.4082, -0.2142, -0.1318], [0.3062, 0.0197, 0.1243], [0.0752, 0.0757, 0.1742]],
 "forces": [[832.0, -445.0, 1613.0], [2855.0, -4279.0, -2629.0], [-3384.0, 4971.0, 3066.0], [6115.0, 3246.0, 1867.0], [-5848.0, -2231.0, -1378.0], [-2612.0, -684.0, -302.0], [405.0, -899.0, -1893.0], [94.0, 357.0, 1369.0], [2289.0, 1810.0, 3588.0], [-5950.0, 2696.0, 3207.0], [5507.0, -452.0, -1344.0], [769.0, -2255.0, -1639.0], [-177.0, -187.0, -1782.0], [-375.0, -351.0, 49.0], [7.0, 60.0, -1198.0], [-638.0, 152.0, -342.0], [1138.0, 357.0, 274.0], [2537.0, -504.0, -408.0], [-1368.0, -153.0, -608.0], [-112.0, -1369.0, -2296.0], [-231.0, -1334.0, 1063.0], [-1172.0, 269.0, -1026.0], [-43.0, 488.0, -179.0], [-293.0, 127.0, -452.0], [-344.0, 610.0, 1382.0]]}

CSc1cc(C)[nH]n1

Energy above the relaxed shape: 343.8 kJ/mol

{"atoms": ["C", "S", "C", "C", "C", "C", "N", "N", "H", "H", "H", "H", "H", "H", "H", "H"],
 "positions": [[-0.1415, -0.0837, 0.2975], [-0.0105, 0.0288, 0.2569], [0.0023, 0.0124, 0.085], [0.1057, 0.0745, 0.0063], [0.0691, 0.0504, -0.1199], [0.1321, 0.0724, -0.2481], [-0.0427, -0.0504, -0.1099], [-0.0853, -0.0494, 0.0073], [-0.2497, -0.0485, 0.2218], [-0.1659, -0.0699, 0.3827], [-0.1118, -0.1757, 0.2475], [0.1929, 0.1531, 0.0319], [0.0617, 0.1081, -0.3236], [0.2076, 0.1371, -0.2216], [0.1679, -0.0173, -0.3151], [-0.0815, -0.0946, -0.1885]],
 "forces": [[-235.0, -34.0, -14104.0], [375.0, 794.0, 445.0], [-13.0, 530.0, -47.0], [1320.0, 2406.0, 1228.0], [-2296.0, -4736.0, -1380.0], [-910.0, -2155.0, -2750.0], [4883.0, 4602.0, -3240.0], [-1677.0, -1740.0, 4969.0], [3014.0, -918.0, 2218.0], [-2705.0, 759.0, 10552.0], [-435.0, -448.0, 1039.0], [-2252.0, -2166.0, -231.0], [19.0, 980.0, 391.0], [1936.0, 1566.0, -604.0], [-26.0, 1017.0, 2061.0], [-999.0, -457.0, -546.0]]}